Geometry, computed (gas phase, Å, at the energy minimum):

N#CC/C=C/CCc1ccccc1, C12H13N

Rotational constants (GHz): 1.235, 0.479, 0.413

26
C12H13N
H 1.606 3.741 0.458
N 1.592 3.200 -2.636
C -3.085 -0.775 0.564
C -2.312 -1.488 1.476
H -3.132 0.142 -1.376
H 1.021 1.477 1.493
C -0.441 -1.464 -0.064
H -2.731 -1.783 2.428
C 1.341 3.125 -1.510
C -1.002 -1.828 1.161
C -1.225 -0.750 -0.969
H 1.233 -2.788 -0.001
C 0.997 -1.786 -0.361
H -0.406 -2.387 1.873
C 1.959 -0.782 0.301
H -0.025 3.257 0.050
H 2.027 0.742 -1.295
C -2.538 -0.409 -0.660
C 1.779 0.596 -0.247
H -0.803 -0.458 -1.922
H 2.985 -1.117 0.131
C 1.026 2.996 -0.089
C 1.287 1.616 0.452
H 1.162 -1.783 -1.440
H -4.106 -0.514 0.804
H 1.789 -0.780 1.379

NC(=O)C/C=C\CBr, C5H8BrNO

Rotational constants (GHz): 2.601, 0.682, 0.569

16
C5H8BrNO
C -1.757 -1.272 -0.094
H 1.411 -0.758 -0.963
H -1.991 -0.545 -0.863
N 1.997 0.056 -0.892
H 0.127 0.740 2.002
H -0.246 2.282 0.033
H -1.179 -1.236 2.016
H -0.490 0.881 -1.024
H 2.992 -0.055 -0.956
O 2.241 2.162 -0.099
C 1.527 1.216 -0.366
C 0.020 1.241 -0.131
C -0.320 0.414 1.071
H -2.649 -1.824 0.175
C -1.067 -0.696 1.086
Br -0.616 -2.604 -0.996

NC(=O)C/C=C/CCO, C6H11NO2

Rotational constants (GHz): 3.146, 0.911, 0.744

20
C6H11NO2
O 1.213 -0.499 -1.484
H -2.205 1.526 0.762
N 1.574 -2.721 -1.494
C -1.193 1.709 1.124
H 0.529 2.854 0.496
C -0.721 -0.642 0.477
O -0.428 2.079 -1.171
H -1.018 3.568 0.040
H 0.476 0.429 1.809
H -1.608 -0.631 -0.146
C -0.438 0.426 1.222
C 1.033 -1.592 -0.977
C 0.221 -1.786 0.300
H -0.293 -2.748 0.266
H 2.142 -2.648 -2.318
H 0.114 1.278 -1.157
H 1.400 -3.621 -1.092
H -1.257 2.214 2.090
H 0.935 -1.823 1.126
C -0.477 2.627 0.126

NC(=O)C/C=C\CCO, C6H11NO2

Rotational constants (GHz): 2.721, 1.024, 0.814

20
C6H11NO2
C 1.218 0.410 0.788
H 2.286 -1.417 0.549
C 0.094 0.810 1.393
H -1.043 -1.011 1.300
H -1.654 0.176 2.442
H 0.563 -1.542 0.159
H 0.975 -0.481 -3.195
H -0.168 -0.763 -1.921
C 1.441 -0.903 0.094
O -1.648 0.459 -0.907
H 2.072 1.077 0.790
O 2.967 -0.441 -1.699
C 1.821 -0.668 -1.360
H -3.089 -0.035 0.413
H -0.874 1.030 -0.937
C -2.182 0.565 0.407
N 0.786 -0.716 -2.238
H 0.093 1.795 1.847
H -2.459 1.601 0.618
C -1.200 0.055 1.457